Computed positions (Å), relaxed molecules. Atoms in the order of the SMILES, hydrogens last

**CC(C)/C=C\[C@@H](O)[N+](=O)[O-]**

Bonds of each atom but hydrogen, with their lengths:
C1: C2 1.527, H11 1.089, H12 1.090, H13 1.091
C2: C1 1.527, C3 1.529, C4 1.498, H14 1.092
C3: C2 1.529, H15 1.088, H16 1.090, H17 1.092
C4: C2 1.498, C5 1.334, H18 1.087
C5: C4 1.334, C6 1.497, H19 1.083
C6: C5 1.497, O7 1.377, N8 1.533, H20 1.085
O7: C6 1.377, H21 0.966
N8: C6 1.533, O9 1.216, O10 1.221
O9: N8 1.216
O10: N8 1.221

Double bonds: C4=C5, N8=O9

atom  x (Å)   y (Å)   z (Å)
C1    2.348   0.868   0.527
C2    0.958   0.252   0.665
C3    0.872   -0.620  1.918
C4    0.644   -0.580  -0.540
C5    -0.426  -0.511  -1.333
C6    -1.552  0.464   -1.183
O7    -2.128  0.850   -2.373
N8    -2.615  -0.224  -0.318
O9    -2.500  -0.124  0.888
O10   -3.466  -0.867  -0.912
H11   2.594   1.457   1.409
H12   2.413   1.513   -0.349
H13   3.101   0.085   0.426
H14   0.223   1.053   0.765
H15   -0.130  -1.024  2.045
H16   1.126   -0.037  2.803
H17   1.576   -1.452  1.851
H18   1.384   -1.342  -0.772
H19   -0.538  -1.202  -2.160
H20   -1.281  1.353   -0.624
H21   -2.601  0.087   -2.729

**C=Cc1ncccc1CF**

Bonds of each atom but hydrogen, with their lengths:
C1: C2 1.336, H11 1.079, H12 1.080
C2: C1 1.336, C3 1.472, H13 1.082
C3: C2 1.472, N4 1.341, C8 1.404
N4: C3 1.341, C5 1.329
C5: N4 1.329, C6 1.389, H14 1.082
C6: C5 1.389, C7 1.387, H15 1.081
C7: C6 1.387, C8 1.389, H16 1.080
C8: C3 1.404, C7 1.389, C9 1.503
C9: C8 1.503, F10 1.383, H17 1.090, H18 1.090
F10: C9 1.383

Double bond: C1=C2
Aromatic bonds: C3:N4, C3:C8, N4:C5, C5:C6, C6:C7, C7:C8

atom  x (Å)   y (Å)   z (Å)
C1    2.412   -0.634  1.616
C2    1.688   -0.580  0.494
C3    0.322   -0.035  0.430
N4    -0.203  0.430   1.573
C5    -1.436  0.926   1.544
C6    -2.212  0.987   0.393
C7    -1.672  0.507   -0.791
C8    -0.384  -0.013  -0.783
C9    0.236   -0.542  -2.046
F10   -0.636  -0.399  -3.110
H11   2.008   -0.264  2.546
H12   3.409   -1.048  1.610
H13   2.115   -0.958  -0.425
H14   -1.822  1.290   2.487
H15   -3.210  1.400   0.427
H16   -2.235  0.532   -1.712
H17   0.472   -1.603  -1.959
H18   1.146   0.003   -2.297